**Heats of reaction, computed (isolated molecules, 298.15 K, from a machine-learned potential, ±0.7 kcal/mol)**

reaction: type | ΔH (kcal/mol)
CP(C)C(=O)C[Si](C)(C)C + methylamine, CN ⇌ CN=C(C[Si](C)(C)C)P(C)C + water, O: imine formation with methylamine | 0.0
CP(C)C(=O)C[Si](C)(C)C + chlorine, ClCl ⇌ CP(C)C(=O)C(Cl)[Si](C)(C)C + hydrogen chloride, Cl: chlorination of a saturated carbon | -25.8
CP(C)C(=O)C[Si](C)(C)C + chlorine, ClCl ⇌ CP(C)C(=O)C[Si](C)(C)CCl + hydrogen chloride, Cl: chlorination of a saturated carbon | -25.7
CP(C)C(=O)C[Si](C)(C)C + hydrogen, [H][H] ⇌ CP(C)C(O)C[Si](C)(C)C: hydrogenation of the C=O bond | -10.8
CP(C)C(=O)Cc1ccc(Cl)cc1 + methane, C ⇌ CC(=O)P(C)C + Cc1ccc(Cl)cc1: exchange of groups with methane | 5.0
CP(C)C(=O)Cc1ccc(Cl)cc1 + methanol, CO ⇌ COC(O)(Cc1ccc(Cl)cc1)P(C)C: addition of methanol to the carbonyl group | -7.4
CP(C)C(=O)Cc1ccc(Cl)cc1 + nitric acid, O[N+](=O)[O-] ⇌ CP(C)C(=O)Cc1ccc(Cl)c([N+](=O)[O-])c1 + water, O: nitration of the aromatic ring with nitric acid | -22.8
CP(C)C(=O)Cc1ccc(Cl)cc1 + chlorine, ClCl ⇌ CP(C)C(=O)C(Cl)c1ccc(Cl)cc1 + hydrogen chloride, Cl: chlorination of a saturated carbon | -25.8